Calculated bond lengths and angles (gas phase, atoms numbered as in the SMILES, hydrogens last):

CN(c1ncco1)c1cccc2c[nH]nc12:

{"bond": "C1-N2", "length_angstrom": 1.459}
{"bond": "N2-C3", "length_angstrom": 1.359}
{"bond": "C3:N4", "length_angstrom": 1.300}
{"bond": "N4:C5", "length_angstrom": 1.393}
{"bond": "C5:C6", "length_angstrom": 1.344}
{"bond": "C6:O7", "length_angstrom": 1.383}
{"bond": "N2-C8", "length_angstrom": 1.406}
{"bond": "C8:C9", "length_angstrom": 1.373}
{"bond": "C9:C10", "length_angstrom": 1.423}
{"bond": "C10:C11", "length_angstrom": 1.368}
{"bond": "C11:C12", "length_angstrom": 1.416}
{"bond": "C12:C13", "length_angstrom": 1.392}
{"bond": "C13:N14", "length_angstrom": 1.346}
{"bond": "N14:N15", "length_angstrom": 1.339}
{"bond": "N15:C16", "length_angstrom": 1.345}
{"bond": "O7:C3", "length_angstrom": 1.349}
{"bond": "C16:C8", "length_angstrom": 1.425}
{"bond": "C16:C12", "length_angstrom": 1.425}
{"bond": "C1-H17", "length_angstrom": 1.084}
{"bond": "C1-H18", "length_angstrom": 1.088}
{"bond": "C1-H19", "length_angstrom": 1.087}
{"bond": "C5-H20", "length_angstrom": 1.075}
{"bond": "C6-H21", "length_angstrom": 1.072}
{"bond": "C9-H22", "length_angstrom": 1.080}
{"bond": "C10-H23", "length_angstrom": 1.081}
{"bond": "C11-H24", "length_angstrom": 1.080}
{"bond": "C13-H25", "length_angstrom": 1.075}
{"bond": "N14-H26", "length_angstrom": 1.004}

{"angle": "C1-N2-C3", "value_degrees": 116.3}
{"angle": "C1-N2-C8", "value_degrees": 120.7}
{"angle": "C3-N2-C8", "value_degrees": 123.0}
{"angle": "N2-C3-N4", "value_degrees": 126.0}
{"angle": "N2-C3-O7", "value_degrees": 118.7}
{"angle": "N4-C3-O7", "value_degrees": 115.3}
{"angle": "C3-N4-C5", "value_degrees": 103.4}
{"angle": "N4-C5-C6", "value_degrees": 109.9}
{"angle": "C5-C6-O7", "value_degrees": 107.7}
{"angle": "C6-O7-C3", "value_degrees": 103.8}
{"angle": "N2-C8-C9", "value_degrees": 123.1}
{"angle": "N2-C8-C16", "value_degrees": 119.9}
{"angle": "C9-C8-C16", "value_degrees": 117.0}
{"angle": "C8-C9-C10", "value_degrees": 122.1}

C=C[C@@H](C)OC/C=C\[SiH3]:

{"bond": "C1=C2", "length_angstrom": 1.331}
{"bond": "C2-C3", "length_angstrom": 1.499}
{"bond": "C3-C4", "length_angstrom": 1.514}
{"bond": "C3-O5", "length_angstrom": 1.426}
{"bond": "O5-C6", "length_angstrom": 1.408}
{"bond": "C6-C7", "length_angstrom": 1.491}
{"bond": "C7=C8", "length_angstrom": 1.338}
{"bond": "C8-Si9", "length_angstrom": 1.867}
{"bond": "C1-H10", "length_angstrom": 1.083}
{"bond": "C1-H11", "length_angstrom": 1.080}
{"bond": "C2-H12", "length_angstrom": 1.085}
{"bond": "C3-H13", "length_angstrom": 1.097}
{"bond": "C4-H14", "length_angstrom": 1.089}
{"bond": "C4-H15", "length_angstrom": 1.088}
{"bond": "C4-H16", "length_angstrom": 1.088}
{"bond": "C6-H17", "length_angstrom": 1.097}
{"bond": "C6-H18", "length_angstrom": 1.097}
{"bond": "C7-H19", "length_angstrom": 1.086}
{"bond": "C8-H20", "length_angstrom": 1.086}
{"bond": "Si9-H21", "length_angstrom": 1.473}
{"bond": "Si9-H22", "length_angstrom": 1.483}
{"bond": "Si9-H23", "length_angstrom": 1.476}

{"angle": "C1-C2-C3", "value_degrees": 124.0}
{"angle": "C2-C3-C4", "value_degrees": 111.9}
{"angle": "C2-C3-O5", "value_degrees": 110.6}
{"angle": "C4-C3-O5", "value_degrees": 106.2}
{"angle": "C3-O5-C6", "value_degrees": 114.0}
{"angle": "O5-C6-C7", "value_degrees": 109.1}
{"angle": "C6-C7-C8", "value_degrees": 125.3}
{"angle": "C7-C8-Si9", "value_degrees": 128.6}